**Electron affinities of radicals, computed (isolated molecules, 298.15 K, ±0.02 eV)**

radical,anion,electron affinity (eV)
O=C[CH]NC(=O)C[N+](=O)[O-],O=C[CH-]NC(=O)C[N+](=O)[O-],2.319
O=CC[N]C(=O)C[N+](=O)[O-],O=CC[N-]C(=O)C[N+](=O)[O-],3.802
O=CC1=CC([CH]C(=O)O)C1,O=CC1=CC([CH-]C(=O)O)C1,2.112
[O]C(=O)CC1C=C(C=O)C1,O=CC1=CC(CC(=O)[O-])C1,3.746
Fc1ccc2c(c1)[N]C(Cc1ccccc1)=N2,Fc1ccc2nc(Cc3ccccc3)[n-]c2c1,3.289
CC#CC([O])C=CC(=O)B(O)O,CC#CC([O-])C=CC(=O)B(O)O,2.763
CC#CC(O)C=CC(=O)B([O])O,CC#CC(O)C=CC(=O)B([O-])O,3.310